Conformers of C[C@@H](C=O)/C=C\CCO, computed (gas phase, atoms numbered as in the SMILES, hydrogens last, ±0.1 kcal/mol):

| conformer | shape | relative energy (kcal/mol) |
| --- | --- | --- |
| 1 | C1-C2-C3-O4 144°; C1-C2-C5-C6 128°; C5-C6-C7-C8 93°; C6-C7-C8-O9 -67°; C7-C8-O9-H21 65°; hydrogen bond O9-H···O4 2.14 Å | 0.00 |
| 2 | C1-C2-C3-O4 10°; C1-C2-C5-C6 127°; C5-C6-C7-C8 105°; C6-C7-C8-O9 -61°; C7-C8-O9-H21 62° | 1.21 |
| 3 | C1-C2-C3-O4 144°; C1-C2-C5-C6 140°; C5-C6-C7-C8 67°; C6-C7-C8-O9 47°; C7-C8-O9-H21 -80°; hydrogen bond O9-H···O4 2.19 Å | 2.45 |
| 4 | C1-C2-C3-O4 2°; C1-C2-C5-C6 129°; C5-C6-C7-C8 96°; C6-C7-C8-O9 -69°; C7-C8-O9-H21 -79° | 2.55 |
| 5 | C1-C2-C3-O4 5°; C1-C2-C5-C6 130°; C5-C6-C7-C8 -107°; C6-C7-C8-O9 -175°; C7-C8-O9-H21 -179° | 2.67 |